**Computed bond dissociation enthalpy by substituent (isolated molecules, 298.15 K, ±1.9 kJ/mol)**

substituent: molecule; product; bond dissociation enthalpy (kJ/mol)
methylthio: CSC(CO)CC(F)(F)F; CS[CH]CO + [CH2]C(F)(F)F; 353
amino: NC(CO)CC(F)(F)F; N[CH]CO + [CH2]C(F)(F)F; 364
methyl: CC(CO)CC(F)(F)F; C[CH]CO + [CH2]C(F)(F)F; 383
H: OCCCC(F)(F)F; [CH2]CO + [CH2]C(F)(F)F; 392
fluoro: OCC(F)CC(F)(F)F; OC[CH]F + [CH2]C(F)(F)F; 392